Computed positions (Å) and forces (meV/Å, ±9), one bond to hydrogen stretched or pressed. Atoms in the order of the SMILES, hydrogens last

molecule	bond	relaxed length (Å)	length (Å)	force on H, away from its neighbour (meV/Å)	energy above the relaxed shape (meV)
CSC/C=C\CC(=O)N=[N+]=[N-]	C5–H18	1.082	1.298	-4127	544
N#CC/C=C\C(F)F	C4–H11	1.082	0.995	3901	156

CSC/C=C\CC(=O)N=[N+]=[N-]

atom x y z Fx Fy Fz
C1 0.910 -0.763 -2.009 11 12 -4
S2 -0.361 -2.020 -2.214 -1 1 -1
C3 -1.547 -1.451 -0.964 7 17 -19
C4 -0.980 -1.537 0.413 123 -100 273
C5 -0.677 -0.520 1.226 1447 -766 3250
C6 -0.878 0.940 0.930 127 -39 235
C7 0.441 1.650 0.764 48 2 28
O8 0.822 2.182 -0.248 -21 -8 7
N9 1.206 1.606 1.967 -11 21 -21
N10 2.317 2.166 1.832 -24 -4 -10
N11 3.330 2.646 1.800 18 6 2
H12 0.511 0.234 -2.183 3 -12 -5
H13 1.680 -0.974 -2.747 -9 -1 1
H14 1.349 -0.813 -1.015 -1 -1 10
H15 -1.881 -0.450 -1.223 -10 18 -14
H16 -2.396 -2.127 -1.067 1 11 11
H17 -0.763 -2.541 0.759 -17 16 -25
H18 -0.151 -0.788 2.382 -1661 857 -3679
H19 -1.401 1.409 1.766 -10 4 -11
H20 -1.447 1.108 0.022 -21 -36 -29

N#CC/C=C\C(F)F

atom x y z Fx Fy Fz
N1 -2.009 0.218 -2.914 20 8 42
C2 -1.577 0.452 -1.868 -18 -14 -55
C3 -1.011 0.753 -0.551 -11 -32 63
C4 0.485 0.587 -0.545 -1858 -1924 2594
C5 1.196 -0.150 0.304 -45 -78 110
C6 0.644 -0.989 1.403 29 -1 -32
F7 1.287 -2.185 1.417 0 -5 3
F8 0.886 -0.399 2.605 5 9 18
H9 -1.261 1.788 -0.312 -2 1 2
H10 -1.504 0.128 0.189 -18 2 -2
H11 0.969 1.106 -1.243 1902 2032 -2734
H12 2.276 -0.164 0.233 6 3 -11
H13 -0.422 -1.189 1.340 -11 0 2